Calculated bonds broken and formed (gas phase, 298.15 K, bond dissociation enthalpies in kcal/mol, ±0.5 kcal/mol)

CCCC(=O)N=CF + water, O → 1-propanol, CCCO + O=CN=CF; broken C-C in CCCC(=O)N=CF 86.6, O-H in water, O 118.6; formed C-O in 1-propanol, CCCO 94.0, C-H in O=CN=CF 90.9; ΔH 205.2 - 184.9 = 20.3 kcal/mol